# Electron affinities of radicals, computed (isolated molecules, 298.15 K, ±0.4 kcal/mol)

radical,anion,electron affinity (kcal/mol)
O=C(O)[CH]C=CCl,O=C(O)[CH-]C=CCl,48.3
[O]C(=O)CC=CCl,O=C([O-])CC=CCl,84.9